**Calculated proton affinities (isolated molecules, 298.15 K, from a machine-learned potential, ±1.9 kJ/mol)**

O=C(O)c1nnsn1

ion formed,atom,proton affinity (kJ/mol)
O=C(O)c1nsn[nH+]1,N,817.7
OC(=[OH+])c1nnsn1,O,781.4
O=C(O)c1n[nH+]sn1,N,768.8
O=C(O)c1nns[nH+]1,N,768.0
O=C([OH2+])c1nnsn1,O,698.1

O=C(O)n1ccc(F)c1

ion formed,atom,proton affinity (kJ/mol)
OC(=[OH+])n1ccc(F)c1,O,785.3

O=C(O)n1cccn1

ion formed,atom,proton affinity (kJ/mol)
O=C(O)n1ccc[nH+]1,N,871.4
OC(=[OH+])n1cccn1,O,808.8

O=C(O)n1ccnn1

ion formed,atom,proton affinity (kJ/mol)
O=C(O)n1cc[nH+]n1,N,863.9
O=C(O)n1ccn[nH+]1,N,826.6
OC(=[OH+])n1ccnn1,O,766.3
O=C([OH2+])n1ccnn1,O,672.5

O=C(O)n1cnc(O)n1

ion formed,atom,proton affinity (kJ/mol)
O=C(O)n1c[nH+]c(O)n1,N,860.1
O=C(O)n1cnc(O)[nH+]1,N,846.6
OC(=[OH+])n1cnc(O)n1,O,784.8
O=C(O)n1cnc([OH2+])n1,O,672.3

O=C(O)n1cncn1

ion formed,atom,proton affinity (kJ/mol)
O=C(O)n1c[nH+]cn1,N,859.4
O=C(O)n1cnc[nH+]1,N,828.5
OC(=[OH+])n1cncn1,O,770.4
O=C([OH2+])n1cncn1,O,675.7

O=C(O)n1nccn1

ion formed,atom,proton affinity (kJ/mol)
O=C(O)n1ncc[nH+]1,N,827.4
OC(=[OH+])n1nccn1,O,799.7
O=C([OH2+])n1nccn1,O,687.7

O=C(S)C1CCCCC1

ion formed,atom,proton affinity (kJ/mol)
[OH+]=C(S)C1CCCCC1,O,831.8